Computed heats of reaction (gas phase, 298.15 K, ±2 to 5 kJ/mol)

reaction: type, heat of reaction (kJ/mol), Gibbs energy of reaction (kJ/mol)
- C=CC=C(F)C(=O)CF + BrBr -> C=CC(Br)C(F)(Br)C(=O)CF: addition of bromine to the C=C bond, -79.3, -30.4
- C=CC=C(F)C(=O)CF + C#N -> C=CC=C(F)C(O)(C#N)CF: addition of hydrogen cyanide to the carbonyl group, -39.8, 7.2
- C=CC=C(F)C(=O)CF + NO -> C=CC=C(F)C(CF)=NO + O: oxime formation, -44.1, -37.9
- C=CC=C(F)C(=O)CF + C=CC=C -> C=CC1CC=CCC1(F)C(=O)CF: Diels-Alder reaction with 1,3-butadiene, -160.4, -97.7
- C=CC=C(F)C(=O)CF + [H][H] -> C=CCC(F)C(=O)CF: hydrogenation of the C=C bond, -98.5, -62.8
- C=CC=C(F)C(=O)CF + O -> C=CCC(O)(F)C(=O)CF: addition of water to the C=C bond, -61.1, -12.9
- C=CC=C(F)C(=O)CF + [H][H] -> CCC=C(F)C(=O)CF: hydrogenation of the C=C bond, -111.4, -77.1
- C=CC=C(F)C(=O)CF + O -> CC(O)C=C(F)C(=O)CF: addition of water to the C=C bond, -29.3, 20.1
- O=C(O)COC(=O)C(O)CO -> O=CC(O)C(=O)OCC(=O)O + [H][H]: loss of hydrogen from the alcohol, 95.4, 57.3
- O=C(O)COC(=O)C(O)CO + C -> CC(=O)O + COC(=O)C(O)CO: exchange of groups with methane, 4.2, -8.5
- O=C(O)COC(=O)C(O)CO -> O=C(O)COC(=O)C(=O)CO + [H][H]: loss of hydrogen from the alcohol, 98.6, 60.6
- O=C(O)COC(=O)C(O)CO -> O=C(O)COC(=O)C=CO + O: loss of water, 7.1, -35.8
- O=C(O)COC(=O)C(O)CO + ClCl -> O=C(O)COC(=O)C(O)(Cl)CO + Cl: chlorination of a saturated carbon, -124.8, -120.7
- O=C(O)COC(=O)C(O)CO + O -> O=C(O)C(O)CO + O=C(O)CO: hydrolysis of the C(=O)-O bond, 6.6, -0.5
- O=C(O)COC(=O)C(O)CO + C -> CC(O)CO + O=COCC(=O)O: exchange of groups with methane, 39.3, 28.5
- O=C(O)COC(=O)C(O)CO + ClCl -> O=C(O)COC(=O)C(O)C(O)Cl + Cl: chlorination of a saturated carbon, -129.8, -126.5
- C=CC1CC(C=C)C(=O)O1 + O -> C=CC1CC(C(C)O)OC1=O: addition of water to the C=C bond, -61.2, -14.4
- C=CC1CC(C=C)C(=O)O1 + C=CC=C -> C=CC1CC(C2CC=CCC2)C(=O)O1: Diels-Alder reaction with 1,3-butadiene, -169.4, -108.3
- C=CC1CC(C=C)C(=O)O1 + O -> C=CC1CC(CCO)C(=O)O1: addition of water to the C=C bond, -43.3, 4.9
- C=CC1CC(C=C)C(=O)O1 + C -> C=C + C=CC1CC(C)OC1=O: exchange of groups with methane, 14.4, 10.0
- C=CC1CC(C=C)C(=O)O1 + Cl -> C=CC1CC(CCCl)OC1=O: addition of hydrogen chloride to the C=C bond, -66.5, -23.2
- C=CC1CC(C=C)C(=O)O1 + Br -> C=CC1CC(CCBr)OC1=O: addition of hydrogen bromide to the C=C bond, -73.9, -30.5
- C=CC1CC(C=C)C(=O)O1 + [H][H] -> C=CC1CC(CC)C(=O)O1: hydrogenation of the C=C bond, -131.1, -95.5
- C=CC1CC(C=C)C(=O)O1 + C -> C=C + C=CC1CC(C)C(=O)O1: exchange of groups with methane, 16.5, 12.4
- Oc1cccc(NCc2ccccc2)c1 + C -> CNc1cccc(O)c1 + Cc1ccccc1: exchange of groups with methane, 17.5, 2.6
- Oc1cccc(NCc2ccccc2)c1 + ClCl -> Oc1cccc(NCc2ccccc2Cl)c1 + Cl: chlorination of the aromatic ring, -126.6, -122.9
- Oc1cccc(NCc2ccccc2)c1 + ClCl -> Oc1cccc(NC(Cl)c2ccccc2)c1 + Cl: chlorination of a saturated carbon, -135.9, -134.5
- Oc1cccc(NCc2ccccc2)c1 + O[N+](=O)[O-] -> O=[N+]([O-])c1ccccc1CNc1cccc(O)c1 + O: nitration of the aromatic ring with nitric acid, -121.8, -112.9
- Oc1cccc(NCc2ccccc2)c1 + O[N+](=O)[O-] -> O=[N+]([O-])c1c(O)cccc1NCc1ccccc1 + O: nitration of the aromatic ring with nitric acid, -146.7, -136.7
- Oc1cccc(NCc2ccccc2)c1 + ClCl -> Oc1ccc(Cl)c(NCc2ccccc2)c1 + Cl: chlorination of the aromatic ring, -127.8, -125.0
- CCC(=Cc1c[nH]cn1)n1nc(F)nc1C(=O)c1nnns1 + C -> CCC + O=C(c1nnns1)c1nc(F)nn1C=Cc1c[nH]cn1: exchange of groups with methane, 27.9, 18.6
- CCC(=Cc1c[nH]cn1)n1nc(F)nc1C(=O)c1nnns1 + O -> CCC(O)(Cc1c[nH]cn1)n1nc(F)nc1C(=O)c1nnns1: addition of water to the C=C bond, -65.6, -13.9
- CCC(=Cc1c[nH]cn1)n1nc(F)nc1C(=O)c1nnns1 + C#N -> CCC(=Cc1c[nH]cn1)n1nc(F)nc1C(O)(C#N)c1nnns1: addition of hydrogen cyanide to the carbonyl group, -32.2, 16.8
- CCC(=Cc1c[nH]cn1)n1nc(F)nc1C(=O)c1nnns1 + [H][H] -> CCC(=Cc1c[nH]cn1)n1nc(F)nc1C(O)c1nnns1: hydrogenation of the C=O bond, -83.6, -48.7
- CCC(=Cc1c[nH]cn1)n1nc(F)nc1C(=O)c1nnns1 + [H][H] -> CCC(Cc1c[nH]cn1)n1nc(F)nc1C(=O)c1nnns1: hydrogenation of the C=C bond, -120.2, -82.8
- CCC(=Cc1c[nH]cn1)n1nc(F)nc1C(=O)c1nnns1 + C -> CC + CC(=Cc1c[nH]cn1)n1nc(F)nc1C(=O)c1nnns1: exchange of groups with methane, 13.7, 10.0
- CCC(=Cc1c[nH]cn1)n1nc(F)nc1C(=O)c1nnns1 + CO -> CCC(=Cc1c[nH]cn1)n1nc(F)nc1C(O)(OC)c1nnns1: addition of methanol to the carbonyl group, -54.8, 0.9
- CCC(=Cc1c[nH]cn1)n1nc(F)nc1C(=O)c1nnns1 + ClCl -> CCC(=Cc1c[nH]c(Cl)n1)n1nc(F)nc1C(=O)c1nnns1 + Cl: chlorination of the aromatic ring, -115.8, -111.9
- C#CC1CCCCC1Sc1c[nH]c(CCO)c1[Si](C)(C)CF + ClCl -> C#CC1CCC(Cl)CC1Sc1c[nH]c(CCO)c1[Si](C)(C)CF + Cl: chlorination of a saturated carbon, -126.7, -125.2
- C#CC1CCCCC1Sc1c[nH]c(CCO)c1[Si](C)(C)CF -> C#CC1CCCCC1Sc1c[nH]c(CC=O)c1[Si](C)(C)CF + [H][H]: loss of hydrogen from the alcohol, 73.1, 35.5
- C#CC1CCCCC1Sc1c[nH]c(CCO)c1[Si](C)(C)CF + OO -> C#CC1CCCCC1S(=O)c1c[nH]c(CCO)c1[Si](C)(C)CF + O: oxidation of the sulfur atom with hydrogen peroxide, -211.1, -203.2
- C#CC1CCCCC1Sc1c[nH]c(CCO)c1[Si](C)(C)CF -> C#CC1CCCCC1Sc1c[nH]c(C=C)c1[Si](C)(C)CF + O: loss of water, 34.5, -15.0
- C#CC1CCCCC1Sc1c[nH]c(CCO)c1[Si](C)(C)CF + C -> C#CC1CCCCC1Sc1c[nH]c(C)c1[Si](C)(C)CF + CCO: exchange of groups with methane, 22.1, 7.6
- C#CC1CCCCC1Sc1c[nH]c(CCO)c1[Si](C)(C)CF + ClCl -> C#CC1CCCCC1Sc1c[nH]c(CCO)c1[Si](C)(CF)CCl + Cl: chlorination of a saturated carbon, -110.0, -107.3
- C#CC1CCCCC1Sc1c[nH]c(CCO)c1[Si](C)(C)CF + O[N+](=O)[O-] -> C#CC1CCCCC1Sc1c([N+](=O)[O-])[nH]c(CCO)c1[Si](C)(C)CF + O: nitration of the aromatic ring with nitric acid, -127.2, -119.6
- C#CC1CCCCC1Sc1c[nH]c(CCO)c1[Si](C)(C)CF + [H][H] -> C=CC1CCCCC1Sc1c[nH]c(CCO)c1[Si](C)(C)CF: hydrogenation of the C#C bond to C=C, -161.7, -126.0
- C=CCOC(=N)Cc1ccco1 + ClCl -> C=CCOC(=N)C(Cl)c1ccco1 + Cl: chlorination of a saturated carbon, -106.4, -103.3
- C=CCOC(=N)Cc1ccco1 + O -> N=C(Cc1ccco1)OCCCO: addition of water to the C=C bond, -43.6, 6.9
- C=CCOC(=N)Cc1ccco1 + ClCl -> C=CCOC(=N)Cc1occc1Cl + Cl: chlorination of the aromatic ring, -111.2, -108.9
- C=CCOC(=N)Cc1ccco1 + ClCl -> C=CCOC(=N)Cc1ccc(Cl)o1 + Cl: chlorination of the aromatic ring, -110.0, -107.1
- C=CCOC(=N)Cc1ccco1 + Cl -> N=C(Cc1ccco1)OCCCCl: addition of hydrogen chloride to the C=C bond, -68.5, -21.3
- C=CCOC(=N)Cc1ccco1 + ClCl -> C=CC(Cl)OC(=N)Cc1ccco1 + Cl: chlorination of a saturated carbon, -125.5, -122.2
- C=CCOC(=N)Cc1ccco1 + Br -> N=C(Cc1ccco1)OCCCBr: addition of hydrogen bromide to the C=C bond, -76.8, -27.7
- C=CCOC(=N)Cc1ccco1 + [H][H] -> C=CCOC(N)Cc1ccco1: hydrogenation of the C=N bond, -56.1, -19.2
- COP(=O)(OC)OC=CSC + Cl -> COP(=O)(OC)OCC(Cl)SC: addition of hydrogen chloride to the C=C bond, -54.5, -7.2
- COP(=O)(OC)OC=CSC + BrBr -> COP(=O)(OC)OC(Br)C(Br)SC: addition of bromine to the C=C bond, -99.9, -47.3
- COP(=O)(OC)OC=CSC + Br -> COP(=O)(OC)OCC(Br)SC: addition of hydrogen bromide to the C=C bond, -70.7, -21.1
- COP(=O)(OC)OC=CSC + O -> COP(=O)(OC)OC(O)CSC: addition of water to the C=C bond, -80.6, -30.2
- COP(=O)(OC)OC=CSC + O -> COP(=O)(OC)OCC(O)SC: addition of water to the C=C bond, -48.0, 2.4
- COP(=O)(OC)OC=CSC + Br -> COP(=O)(OC)OC(Br)CSC: addition of hydrogen bromide to the C=C bond, -67.3, -20.4
- COP(=O)(OC)OC=CSC + ClCl -> COP(=O)(OC)OC=CSCCl + Cl: chlorination of a saturated carbon, -110.5, -107.9
- COP(=O)(OC)OC=CSC + ClCl -> COP(=O)(OC=CSC)OCCl + Cl: chlorination of a saturated carbon, -115.8, -110.7